**Isomers (calculated, isolated molecules, 298.15 K)**

C11H12F2O (±0.2 kcal/mol):

| isomer | ΔH relative to the lowest isomer listed (kcal/mol) |
| --- | --- |
| FC(F)[C@@H]1C=CCC[C@H]1c1ccco1 | 0.0 |
| FC(F)[C@@H]1C=CCC[C@@H]1c1ccco1 | 1.2 |

C6H8ClNO2 (±0.2 kcal/mol):

| isomer | ΔH relative to the lowest isomer listed (kcal/mol) |
| --- | --- |
| O=C(O)C/N=C/C=C/CCl | 0.0 |
| O=C(O)C/N=C\C=C\CCl | 1.7 |
| O=C(O)C/N=C/C=C\CCl | 2.2 |
| O=C(O)C/N=C\C=C/CCl | 4.2 |

C16H24BrCl2NO4 (±0.3 kcal/mol):

| isomer | ΔH relative to the lowest isomer listed (kcal/mol) |
| --- | --- |
| CN[C@@]1(CC(=O)[C@H]2CCC[C@@H](Cl)[C@]2(C)OC)[C@@H](C(=O)OC)[C@]1(Cl)Br | 0.0 |
| CN[C@@]1(CC(=O)[C@@H]2CCC[C@@H](Cl)[C@]2(C)OC)[C@@H](C(=O)OC)[C@@]1(Cl)Br | 1.1 |
| CN[C@@]1(CC(=O)[C@H]2CCC[C@@H](Cl)[C@]2(C)OC)[C@@H](C(=O)OC)[C@@]1(Cl)Br | 2.2 |
| CN[C@@]1(CC(=O)[C@@H]2CCC[C@H](Cl)[C@]2(C)OC)[C@H](C(=O)OC)[C@@]1(Cl)Br | 2.9 |

C15H25BrF2N2O (±0.3 kcal/mol):

| isomer | ΔH relative to the lowest isomer listed (kcal/mol) |
| --- | --- |
| N[C@@H](Br)[C@H]1CCCCC[C@@H]1CC(=O)[C@@H]1CCCN1C(F)F | 0.0 |
| N[C@@H](Br)[C@@H]1CCCCC[C@H]1CC(=O)[C@@H]1CCCN1C(F)F | 0.9 |
| N[C@@H](Br)[C@@H]1CCCCC[C@@H]1CC(=O)[C@H]1CCCN1C(F)F | 2.0 |
| N[C@@H](Br)[C@@H]1CCCCC[C@@H]1CC(=O)[C@@H]1CCCN1C(F)F | 2.5 |

C7H8N2O2S (±0.5 kcal/mol):

| isomer | ΔH relative to the lowest isomer listed (kcal/mol) |
| --- | --- |
| CC(=O)NCc1scnc1C=O | 0.0 |
| C[S@@](=O)c1ncccc1C(N)=O | 13.2 |
| CC#Cc1cc(S(C)(=O)=O)[nH]n1 | 63.0 |

C7H11NO (±0.19 kcal/mol):

| isomer | ΔH relative to the lowest isomer listed (kcal/mol) |
| --- | --- |
| C/N=C(/C=O)CC1CC1 | 0.0 |
| C/N=C(\C=O)CC1CC1 | 5.1 |

C14H16N4OS (±0.3 kcal/mol):

| isomer | ΔH relative to the lowest isomer listed (kcal/mol) |
| --- | --- |
| O=CC1(/N=C/c2ccc3nsnc3n2)CCCCCC1 | 0.0 |
| O=CC1(/N=C\c2ccc3nsnc3n2)CCCCCC1 | 6.4 |

C16H23NO2S2 (±0.3 kcal/mol):

| isomer | ΔH relative to the lowest isomer listed (kcal/mol) |
| --- | --- |
| COc1ccccc1CS[C@@H]1CSCCC[C@@H](C(N)=O)C1 | 0.0 |
| COc1ccccc1CS[C@@H]1CSCCC[C@H](C(N)=O)C1 | 2.4 |